# Tautomeric equilibria (computed, isolated molecules, 298.15 K, ±0.3 kcal/mol)

tautomer A     tautomer B         ΔH (A to B) (kcal/mol)  ΔG (A to B) (kcal/mol)
CCc1ncno1      CC=C1NC=NO1        25.4                    24.9
CCc1ncno1      CC=C1N=CNO1        31.6                    31.4
COc1ccc(S)nc1  COc1ccc(=S)[nH]c1  3.0                     3.4